Reaction energies, calculated (gas phase, 298.15 K, machine-learned potential, ±3 kJ/mol)

reaction: heat of reaction (kJ/mol)
CC(C)CC(=O)NCS(C)(=O)=O + ClCl = CC(C)(Cl)CC(=O)NCS(C)(=O)=O + Cl: -136.9
CC(C)CC(=O)NCS(C)(=O)=O + C = CCC(C)C + CS(=O)(=O)CNC=O: 44.4
CC(C)CC(=O)NCS(C)(=O)=O + O = CC(C)CC(=O)O + CS(=O)(=O)CN: 23.7
CC(C)CC(=O)NCS(C)(=O)=O + C = CC + CCCC(=O)NCS(C)(=O)=O: 18.7